A distorted molecule, computed positions (pm), displacements from the relaxed shape (pm), forces (nN, ±0.014) and work on the way back, half of force times distance (zJ). Atoms in the order of the SMILES, hydrogens last

**C/C(CC(C)(C)C)=N/O**

atom,x (pm),y (pm),z (pm),dx (pm),dy (pm),dz (pm),Fx (nN),Fy (nN),Fz (nN),work (zJ)
C1,-127.7,-197.6,115.6,1.7,1.1,-3.4,-2.487,-1.794,0.135,3
C2,-80.7,-142.0,-13.5,-0.3,1.9,-2.0,2.532,-0.055,1.481,2
C3,54.5,-77.9,-21.5,0.2,-0.2,-2.9,0.205,-1.093,6.077,9
C4,53.2,69.8,6.7,-3.7,-5.4,3.0,5.049,5.044,-2.616,27
C5,-16.8,148.8,-108.5,5.1,1.1,-3.6,-3.286,-6.166,1.328,14
C6,-0.1,117.3,135.4,0.4,4.9,-4.8,-1.323,-2.879,6.248,22
C7,210.8,122.7,-0.4,7.8,3.6,1.9,-3.996,-0.898,2.293,15
N8,-150.8,-166.7,-113.6,6.0,-0.4,-1.9,-2.676,-0.263,-3.171,5
O9,-99.5,-112.7,-236.7,2.2,5.8,-4.4,-1.414,-1.419,0.200,6
H10,-227.3,-246.0,112.4,1.4,-4.9,5.4,0.504,1.036,-0.766,4
H11,-68.8,-276.7,155.1,-7.3,-0.1,1.4,1.901,-1.197,-0.225,7
H12,-129.1,-129.6,196.1,3.0,-7.9,0.2,-0.102,2.048,1.049,8
H13,96.6,-92.4,-115.7,-1.9,6.6,0.2,1.210,-0.744,-2.313,4
H14,118.0,-130.4,63.4,0.3,-6.8,5.6,-1.483,1.523,-2.831,13
H15,-19.6,249.8,-88.5,-2.1,-5.8,-0.4,0.270,3.543,0.481,11
H16,28.8,122.7,-202.5,10.0,-3.8,1.2,0.035,0.286,-0.621,1
H17,-126.5,109.5,-108.7,0.0,-7.8,-3.8,2.700,1.325,-0.529,4
H18,45.9,58.0,229.7,-3.5,0.0,9.1,-1.259,1.917,-3.294,13
H19,5.4,222.8,164.4,-7.9,3.7,6.0,0.871,-0.107,-1.153,7
H20,-107.9,95.9,142.8,-0.5,4.1,-2.7,0.172,-0.114,-0.058,0
H21,212.3,233.1,6.8,1.2,6.2,-5.3,0.197,-1.099,0.489,5
H22,244.6,94.8,-94.9,-2.5,0.4,4.1,1.329,-0.652,-2.594,7
H23,269.7,68.7,75.9,7.8,-1.3,0.5,-0.282,0.988,-0.290,2
H24,-168.2,-149.0,-296.6,-0.8,-2.0,-0.4,1.333,0.774,0.684,1

Sum of the work: 191 zJ. Energy above the relaxed shape: 197 zJ